# Computed conformers (gas phase, atoms numbered as in the SMILES, hydrogens last, from a machine-learned potential, ±0.1 kcal/mol)

## C[C@H]1CC[C@H](CN)[C@@H](S(=O)(=O)Nc2cccc(C(F)(F)F)n2)CC1

| conformer | shape | ΔE (kcal/mol) |
| --- | --- | --- |
| 1 | C4-C5-C6-N7 -78°; C5-C6-N7-H36 67°; C5-C8-S9-O10 164°; C8-S9-N12-C13 145°; S9-N12-C13-C14 43°; hydrogen bond N12-H···N7 1.92 Å | 0.00 |
| 2 | C4-C5-C6-N7 -69°; C5-C6-N7-H36 -73°; C5-C8-S9-O10 -71°; C8-S9-N12-C13 66°; S9-N12-C13-C14 54° | 0.77 |
| 3 | C4-C5-C6-N7 53°; C5-C6-N7-H36 60°; C5-C8-S9-O10 51°; C8-S9-N12-C13 -49°; S9-N12-C13-C14 -55° | 1.76 |
| 4 | C4-C5-C6-N7 60°; C5-C6-N7-H36 -64°; C5-C8-S9-O10 47°; C8-S9-N12-C13 -82°; S9-N12-C13-C14 -143° | 1.92 |
| 5 | C4-C5-C6-N7 -69°; C5-C6-N7-H36 -173°; C5-C8-S9-O10 167°; C8-S9-N12-C13 156°; S9-N12-C13-C14 39°; hydrogen bond N12-H···N7 1.81 Å | 2.98 |

## C[C@H]1CC[C@@H](CN)[C@H](S(=O)(=O)Nc2cccc(C(F)(F)F)n2)CC1

| conformer | shape | ΔE (kcal/mol) |
| --- | --- | --- |
| 1 | C4-C5-C6-N7 -57°; C5-C6-N7-H36 -64°; C5-C8-S9-O10 -61°; C8-S9-N12-C13 49°; S9-N12-C13-C14 46° | 0.00 |
| 2 | C4-C5-C6-N7 -54°; C5-C6-N7-H36 -166°; C5-C8-S9-O10 -176°; C8-S9-N12-C13 -70°; S9-N12-C13-C14 -53° | 0.41 |
| 3 | C4-C5-C6-N7 63°; C5-C6-N7-H36 168°; C5-C8-S9-O10 59°; C8-S9-N12-C13 -54°; S9-N12-C13-C14 -42° | 0.55 |
| 4 | C4-C5-C6-N7 -173°; C5-C6-N7-H36 55°; C5-C8-S9-O10 -72°; C8-S9-N12-C13 -79°; S9-N12-C13-C14 -147° | 2.02 |
| 5 | C4-C5-C6-N7 -167°; C5-C6-N7-H36 63°; C5-C8-S9-O10 -175°; C8-S9-N12-C13 -102°; S9-N12-C13-C14 -135° | 2.63 |

## C[C@H]1CC[C@@H](CN)[C@@H](S(=O)(=O)Nc2cccc(C(F)(F)F)n2)CC1

| conformer | shape | ΔE (kcal/mol) |
| --- | --- | --- |
| 1 | C4-C5-C6-N7 52°; C5-C6-N7-H36 174°; C5-C8-S9-O10 180°; C8-S9-N12-C13 -70°; S9-N12-C13-C14 -53°; hydrogen bond N12-H···N7 1.82 Å | 0.00 |
| 2 | C4-C5-C6-N7 61°; C5-C6-N7-H36 171°; C5-C8-S9-O10 172°; C8-S9-N12-C13 -172°; S9-N12-C13-C14 30°; hydrogen bond N12-H···N7 1.81 Å | 2.40 |
| 3 | C4-C5-C6-N7 -155°; C5-C6-N7-H36 122°; C5-C8-S9-O10 -160°; C8-S9-N12-C13 -145°; S9-N12-C13-C14 39°; hydrogen bond N12-H···N7 1.96 Å | 3.53 |
| 4 | C4-C5-C6-N7 -49°; C5-C6-N7-H36 -65°; C5-C8-S9-O10 88°; C8-S9-N12-C13 -75°; S9-N12-C13-C14 -46° | 3.55 |
| 5 | C4-C5-C6-N7 -173°; C5-C6-N7-H36 56°; C5-C8-S9-O10 44°; C8-S9-N12-C13 -85°; S9-N12-C13-C14 -134° | 4.89 |

## C[C@H]1CC[C@H](CN)[C@@H]1N(C)C

| conformer | shape | ΔE (kcal/mol) |
| --- | --- | --- |
| 1 | C4-C5-C6-N7 67°; C5-C6-N7-H23 -70°; C5-C8-N9-C10 -175° | 0.00 |
| 2 | C4-C5-C6-N7 179°; C5-C6-N7-H23 -172°; C5-C8-N9-C10 167° | 0.05 |
| 3 | C4-C5-C6-N7 -68°; C5-C6-N7-H23 170°; C5-C8-N9-C10 -173° | 0.13 |
| 4 | C4-C5-C6-N7 -180°; C5-C6-N7-H23 -57°; C5-C8-N9-C10 167° | 0.48 |
| 5 | C4-C5-C6-N7 66°; C5-C6-N7-H23 -67°; C5-C8-N9-C10 166° | 1.86 |

## C[C@H]1CC[C@@H](CN)[C@H]1N(C)C

| conformer | shape | ΔE (kcal/mol) |
| --- | --- | --- |
| 1 | C4-C5-C6-N7 -71°; C5-C6-N7-H23 63°; C5-C8-N9-C10 175° | 0.00 |
| 2 | C4-C5-C6-N7 67°; C5-C6-N7-H23 71°; C5-C8-N9-C10 175° | 0.24 |
| 3 | C4-C5-C6-N7 -180°; C5-C6-N7-H23 170°; C5-C8-N9-C10 69° | 1.05 |
| 4 | C4-C5-C6-N7 167°; C5-C6-N7-H23 -45°; C5-C8-N9-C10 -57°; hydrogen bond N7-H···N9 2.30 Å | 1.13 |

## C[C@H]1CC[C@@H](CN)[C@@H]1N(C)C

| conformer | shape | ΔE (kcal/mol) |
| --- | --- | --- |
| 1 | C4-C5-C6-N7 -166°; C5-C6-N7-H23 -57°; C5-C8-N9-C10 -76°; hydrogen bond N7-H···N9 2.27 Å | 0.00 |
| 2 | C4-C5-C6-N7 -66°; C5-C6-N7-H23 -65°; C5-C8-N9-C10 -171° | 0.22 |
| 3 | C4-C5-C6-N7 -69°; C5-C6-N7-H23 -57°; C5-C8-N9-C10 -172° | 0.37 |
| 4 | C4-C5-C6-N7 -173°; C5-C6-N7-H23 179°; C5-C8-N9-C10 -171° | 0.58 |
| 5 | C4-C5-C6-N7 -173°; C5-C6-N7-H23 -39°; C5-C8-N9-C10 -78°; hydrogen bond N7-H···N9 2.28 Å | 0.65 |